One bond to hydrogen stretched or pressed, calculated positions (Å) and forces (meV/Å, ±9). Atoms in the order of the SMILES, hydrogens last

| molecule | bond | relaxed length (Å) | length (Å) | force on H, away from its neighbour (meV/Å) | energy above the relaxed shape (meV) |
| --- | --- | --- | --- | --- | --- |
| C=C(C)CC(=N)OC[Si](C)(C)C | C3–H15 | 1.091 | 0.960 | 6346 | 366 |

C=C(C)CC(=N)OC[Si](C)(C)C

31
positions, forces
C -2.614 3.049 -2.411 22 13 36
C -1.941 1.897 -2.419 -97 55 68
C -2.315 0.751 -3.312 -4537 1238 3732
C -0.766 1.670 -1.513 -11 3 -14
C -1.076 0.732 -0.368 -2 -3 -21
N -2.206 0.470 0.143 -22 18 2
O 0.058 0.179 0.102 -12 -4 5
C -0.091 -0.699 1.236 10 15 24
Si 1.628 -1.306 1.715 -11 -10 10
C 2.376 -2.210 0.266 -9 -24 8
C 1.428 -2.451 3.177 -14 -11 -28
C 2.678 0.166 2.172 19 13 -5
H -2.323 3.863 -1.760 0 -6 -17
H -3.467 3.205 -3.057 -1 -2 2
H -1.592 0.544 -3.909 4787 -1350 -3941
H -3.196 0.981 -3.905 -84 21 66
H -2.513 -0.147 -2.726 -93 35 66
H 0.073 1.247 -2.069 13 -1 3
H -0.423 2.613 -1.084 5 0 -1
H -2.927 0.994 -0.347 19 -15 8
H -0.582 -0.156 2.048 8 -2 -10
H -0.764 -1.517 0.970 -5 -10 -9
H 3.386 -2.553 0.494 6 -1 -1
H 1.780 -3.083 -0.005 3 10 3
H 2.430 -1.559 -0.606 2 14 -14
H 0.979 -1.935 4.026 -4 4 10
H 2.395 -2.839 3.498 14 -4 9
H 0.795 -3.304 2.929 6 13 2
H 2.267 0.690 3.035 3 0 -5
H 2.729 0.873 1.343 -2 -7 8
H 3.697 -0.137 2.419 -13 3 1